**Geometry, computed (isolated molecules, Å, at the energy minimum)**

N#Cc1ccc(C[C@@H](C#N)CN)cc1, C11H11N3:

Rotational constants (GHz): 1.995, 0.311, 0.287

25
N#Cc1ccc(C[C@@H](C#N)CN)cc1
H -1.01 -0.02 2.27
C 4.11 1.60 -0.83
H -0.71 -2.06 0.88
H 3.63 -0.05 1.21
H -0.48 1.75 -0.86
C 0.32 0.48 0.67
C 1.66 1.74 -0.90
N -2.54 -0.30 -1.36
C -2.73 -1.71 1.19
H 1.74 2.42 -1.73
C -1.45 -1.31 0.60
H -1.78 0.79 0.91
H 1.42 -0.70 2.09
N 5.15 1.90 -1.25
H -1.81 -2.32 -1.25
C -1.57 -1.31 -0.93
H -0.60 -1.05 -1.34
H -2.54 -0.23 -2.36
H -3.48 -0.58 -1.09
C 2.73 0.34 0.76
C 2.82 1.22 -0.32
C -1.03 0.06 1.18
C 1.49 -0.02 1.24
C 0.42 1.37 -0.41
N -3.76 -2.00 1.63

Cc1nc(/N=N/[C@@]2([N+](=O)[O-])CN2)nn1C(C)C, C8H13N7O2:

Rotational constants (GHz): 1.152, 0.201, 0.186

30
Cc1nc(/N=N/[C@@]2([N+](=O)[O-])CN2)nn1C(C)C
H 3.69 1.76 0.89
H -1.39 -1.32 -3.40
N 4.25 -1.29 2.41
C -1.21 -1.91 -2.50
N -1.40 -0.04 -0.83
O 3.61 -2.31 2.65
C 3.46 -0.14 1.90
H 5.16 1.26 1.90
C -0.71 -1.06 -1.40
H -3.09 -0.15 -1.98
O 5.44 -1.13 2.59
C -2.76 0.42 -1.11
N 1.46 0.17 1.01
H -4.68 0.42 -0.14
C 4.10 1.16 1.69
N 2.44 -0.60 1.00
H -3.66 -0.96 0.30
H -2.15 -2.40 -2.23
H -3.75 2.23 -1.70
N -0.67 0.54 0.14
H -2.38 2.47 -0.60
C 0.45 -0.18 0.10
H -2.09 2.10 -2.30
C -3.66 0.11 0.08
H 2.32 1.26 2.71
H -3.31 0.65 0.96
C -2.74 1.90 -1.45
N 0.48 -1.17 -0.82
N 3.26 0.90 2.87
H -0.47 -2.67 -2.72

Cc1nc(/N=N\[C@@]2([N+](=O)[O-])CN2)nn1C(C)C, C8H13N7O2:

Rotational constants (GHz): 1.039, 0.280, 0.265

30
Cc1nc(/N=N\[C@@]2([N+](=O)[O-])CN2)nn1C(C)C
C -0.68 0.62 -0.22
H -1.50 -1.11 3.33
C -1.86 1.52 -0.28
N -0.19 0.05 0.87
N 0.08 0.28 -1.29
C 1.16 1.47 -3.13
H 0.05 -1.56 5.01
H -2.66 1.08 -0.88
N 0.27 -2.11 4.18
H -2.23 1.66 0.73
N 0.78 0.22 3.50
H 1.04 1.79 -4.16
C -0.28 -0.56 -3.55
N 1.08 -0.52 -0.91
H -0.94 1.31 -2.72
H 0.58 -1.22 -3.48
C -0.06 0.67 -2.69
C 0.66 -1.22 3.12
H 2.05 0.84 -3.05
H -0.89 -2.60 2.42
O -0.01 0.63 4.34
H -0.42 -0.27 -4.59
O 1.66 0.87 2.98
N 1.82 -1.44 1.08
N 1.76 -1.70 2.30
H 1.30 2.34 -2.50
C 0.88 -0.64 0.40
C -0.69 -1.79 3.11
H -1.61 2.49 -0.70
H -1.17 -1.11 -3.22

C=CCCC(=O)NCC#N, C7H10N2O:

Rotational constants (GHz): 1.756, 1.060, 0.770

20
C=CCCC(=O)NCC#N
H 1.71 1.64 0.53
H 0.13 1.50 -2.11
C -0.46 -2.74 -0.32
H 0.86 2.98 -0.23
O 0.44 -0.29 2.00
H -1.33 1.81 0.22
C -1.21 -2.11 0.78
C 0.82 1.16 -1.35
H -2.20 -2.56 0.84
H -0.68 -2.29 1.72
C 0.83 1.90 -0.05
C 1.57 0.08 -1.59
H -0.42 2.19 1.69
H 1.51 -0.46 -2.52
H 2.26 -0.30 -0.84
C -0.38 0.14 1.20
N 0.10 -3.23 -1.20
H -1.81 -0.33 -0.18
N -1.32 -0.68 0.63
C -0.42 1.59 0.78

CC#CNC(=O)NCl, C4H5ClN2O:

Rotational constants (GHz): 3.089, 0.850, 0.672

13
CC#CNC(=O)NCl
C 2.68 0.34 0.43
H 2.62 1.22 1.06
H 3.41 0.55 -0.35
H -1.07 0.07 1.19
C 1.38 0.05 -0.17
N -1.95 0.26 0.73
O -3.17 -0.51 -1.07
C -2.11 -0.26 -0.55
C 0.31 -0.17 -0.68
H 3.05 -0.49 1.02
Cl -3.27 0.09 1.77
N -0.90 -0.42 -1.21
H -0.99 -0.73 -2.16

NC(=O)[C@@H](N)C(=O)OCCO, C5H10N2O4:

Rotational constants (GHz): 1.764, 0.827, 0.629

21
NC(=O)[C@@H](N)C(=O)OCCO
O 0.07 -1.83 0.02
H -2.72 -0.23 -1.83
O 0.19 1.53 1.00
H 2.93 -1.04 -1.29
N 2.43 1.34 1.30
C -2.14 -0.67 -1.01
C -2.67 -0.21 0.33
O -0.81 -0.15 -1.20
C 0.16 -0.76 -0.53
H 1.46 0.69 -1.39
H 3.25 0.83 1.04
H 2.43 -1.54 0.18
C 1.27 1.05 0.69
H -3.71 -0.53 0.42
O -2.66 1.19 0.44
N 2.64 -0.71 -0.38
H -2.13 -1.76 -1.09
H 2.41 1.95 2.10
H -2.10 -0.68 1.13
H -1.73 1.45 0.57
C 1.42 0.08 -0.49